# Calculated conformers (isolated molecules, atoms numbered as in the SMILES, hydrogens last, from a machine-learned potential, ±0.1 kcal/mol)

## CC(=O)N[C@@]1(S(N)(=O)=O)C[C@@H](Br)CC[C@@H](CO)[C@]1(C)C(F)F

conformer,shape,energy above the lowest (kcal/mol)
1,C1-C2-N4-C5 176°; C2-N4-C5-S6 -144°; N4-C5-S6-N7 74°; C5-S6-N7-H27 -128°; C14-C15-C16-O17 59°; hydrogen bond N4-H···O8 2.09 Å,0.00
2,C1-C2-N4-C5 -171°; C2-N4-C5-S6 -155°; N4-C5-S6-N7 62°; C5-S6-N7-H27 117°; C14-C15-C16-O17 55°; hydrogen bond N4-H···O8 2.30 Å,0.79
3,C1-C2-N4-C5 -178°; C2-N4-C5-S6 -147°; N4-C5-S6-N7 -42°; C5-S6-N7-H27 133°; C14-C15-C16-O17 67°,1.30
4,C1-C2-N4-C5 -172°; C2-N4-C5-S6 60°; N4-C5-S6-N7 -66°; C5-S6-N7-H27 -79°; C14-C15-C16-O17 56°; hydrogen bond N7-H···O3 2.00 Å,2.00
5,C1-C2-N4-C5 -176°; C2-N4-C5-S6 49°; N4-C5-S6-N7 -82°; C5-S6-N7-H27 72°; C14-C15-C16-O17 66°; hydrogen bond N7-H···O3 1.95 Å,3.24

## CC(=O)N[C@@]1(S(N)(=O)=O)C[C@@H](Br)CC[C@H](CO)[C@@]1(C)C(F)F

conformer,shape,energy above the lowest (kcal/mol)
1,C1-C2-N4-C5 -180°; C2-N4-C5-S6 -66°; N4-C5-S6-N7 78°; C5-S6-N7-H27 83°; C14-C15-C16-O17 175°; hydrogen bond N7-H···O3 1.84 Å,0.00
2,C1-C2-N4-C5 -179°; C2-N4-C5-S6 -67°; N4-C5-S6-N7 78°; C5-S6-N7-H27 -48°; C14-C15-C16-O17 70°; hydrogen bond N7-H···O3 1.86 Å,0.69
3,C1-C2-N4-C5 -171°; C2-N4-C5-S6 43°; N4-C5-S6-N7 -86°; C5-S6-N7-H27 -145°; C14-C15-C16-O17 61°; hydrogen bond N7-H···O3 2.04 Å,2.23
4,C1-C2-N4-C5 -171°; C2-N4-C5-S6 -162°; N4-C5-S6-N7 60°; C5-S6-N7-H27 -117°; C14-C15-C16-O17 -64°,2.37
5,C1-C2-N4-C5 168°; C2-N4-C5-S6 -160°; N4-C5-S6-N7 -73°; C5-S6-N7-H27 126°; C14-C15-C16-O17 -54°; hydrogen bond N4-H···O9 2.09 Å,4.81

## N[C@@H](COC(F)(F)F)[C@@H]1CO1

conformer,shape,energy above the lowest (kcal/mol)
1,H12-N1-C2-C3 180°; N1-C2-C3-O4 -63°; C2-C3-O4-C5 178°; C3-O4-C5-F6 60°; N1-C2-C9-C10 145°,0.00
2,H12-N1-C2-C3 -62°; N1-C2-C3-O4 64°; C2-C3-O4-C5 -178°; C3-O4-C5-F6 -180°; N1-C2-C9-C10 139°,0.06
3,H12-N1-C2-C3 158°; N1-C2-C3-O4 -176°; C2-C3-O4-C5 -178°; C3-O4-C5-F6 180°; N1-C2-C9-C10 29°,0.19
4,H12-N1-C2-C3 -62°; N1-C2-C3-O4 -56°; C2-C3-O4-C5 -104°; C3-O4-C5-F6 -64°; N1-C2-C9-C10 24°,0.25
5,H12-N1-C2-C3 72°; N1-C2-C3-O4 -178°; C2-C3-O4-C5 105°; C3-O4-C5-F6 -176°; N1-C2-C9-C10 145°,0.91

## N[C@@H](COC(F)(F)F)[C@H]1CO1

conformer,shape,energy above the lowest (kcal/mol)
1,H12-N1-C2-C3 64°; N1-C2-C3-O4 -66°; C2-C3-O4-C5 177°; C3-O4-C5-F6 60°; N1-C2-C9-C10 -29°,0.00
2,H12-N1-C2-C3 174°; N1-C2-C3-O4 -64°; C2-C3-O4-C5 176°; C3-O4-C5-F6 59°; N1-C2-C9-C10 99°,0.38
3,H12-N1-C2-C3 -55°; N1-C2-C3-O4 63°; C2-C3-O4-C5 -178°; C3-O4-C5-F6 -61°; N1-C2-C9-C10 -29°,0.43
4,H12-N1-C2-C3 -168°; N1-C2-C3-O4 -175°; C2-C3-O4-C5 -178°; C3-O4-C5-F6 -59°; N1-C2-C9-C10 -30°,0.65
5,H12-N1-C2-C3 -178°; N1-C2-C3-O4 -62°; C2-C3-O4-C5 -104°; C3-O4-C5-F6 58°; N1-C2-C9-C10 -29°,0.84

## CC(=O)[C@@H]1CCCc2nnc(C)cc21

conformer,shape,energy above the lowest (kcal/mol)
1,C1-C2-C4-C5 53°,0.00
2,C1-C2-C4-C5 -59°,0.73
3,C1-C2-C4-C5 -83°,0.80
4,C1-C2-C4-C5 51°,0.95

## CO[C@@H]1[C@@H](NO)C[C@@H]2CCSC[C@@]21NN

conformer,shape,energy above the lowest (kcal/mol)
1,C1-O2-C3-C4 -70°; C3-C4-N5-O6 175°; C4-N5-O6-H22 126°; C12-C13-N14-N15 -63°; C13-N14-N15-H33 -84°; C7 on C8 axial; N14 on C13 axial; C3 on C13 equatorial,0.00
2,C1-O2-C3-C4 -160°; C3-C4-N5-O6 -84°; C4-N5-O6-H22 66°; C12-C13-N14-N15 172°; C13-N14-N15-H33 146°; hydrogen bond O6-H···O2 2.16 Å,2.37
3,C1-O2-C3-C4 -107°; C3-C4-N5-O6 -173°; C4-N5-O6-H22 -124°; C12-C13-N14-N15 -62°; C13-N14-N15-H33 -88°,3.05
4,C1-O2-C3-C4 -89°; C3-C4-N5-O6 -92°; C4-N5-O6-H22 140°; C12-C13-N14-N15 -57°; C13-N14-N15-H33 -27°; hydrogen bond N15-H···O2 2.27 Å,4.52
5,C1-O2-C3-C4 -159°; C3-C4-N5-O6 -169°; C4-N5-O6-H22 -124°; C12-C13-N14-N15 78°; C13-N14-N15-H33 -176°,4.83